Bond lengths and angles (computed, isolated molecules, atoms numbered as in the SMILES, hydrogens last):

C=C/C=C(\C(N)=O)C(=O)CC(C)=O

bond	length (Å)
C1=C2	1.342
C2-C3	1.448
C3=C4	1.357
C4-C5	1.508
C5-N6	1.351
C5=O7	1.221
C4-C8	1.482
C8=O9	1.222
C8-C10	1.525
C10-C11	1.527
C11-C12	1.501
C11=O13	1.210

angle	value (degrees)
C1-C2-C3	119.6
C2-C3-C4	128.2
C3-C4-C5	120.9
C3-C4-C8	118.0
C5-C4-C8	121.0
C4-C5-N6	116.2
C4-C5-O7	121.1
N6-C5-O7	122.6
C4-C8-O9	122.9
C4-C8-C10	119.1
O9-C8-C10	118.0
C8-C10-C11	110.3
C10-C11-C12	116.2
C10-C11-O13	120.8

C1CC[C@@]23CCSCC[C@@H]2CC[C@@H]3C1

bond	length (Å)
C1-C2	1.529
C2-C3	1.533
C3-C4	1.526
C4-C5	1.543
C5-C6	1.523
C6-S7	1.816
S7-C8	1.806
C8-C9	1.523
C9-C10	1.525
C10-C11	1.546
C11-C12	1.548
C12-C13	1.528
C13-C14	1.517
C14-C1	1.530
C10-C4	1.544
C13-C4	1.546

angle	value (degrees)
C2-C1-C14	112.3
C1-C2-C3	112.4
C2-C3-C4	111.0
C3-C4-C5	112.0
C3-C4-C10	115.9
C3-C4-C13	108.1
C5-C4-C10	111.7
C5-C4-C13	109.8
C10-C4-C13	98.2
C4-C5-C6	118.1
C5-C6-S7	117.1
C6-S7-C8	103.3
S7-C8-C9	113.5
C8-C9-C10	117.4

C1CC[C@@]23CCSCC[C@@H]2CC[C@H]3C1

bond	length (Å)
C1-C2	1.525
C2-C3	1.527
C3-C4	1.541
C4-C5	1.532
C5-C6	1.530
C6-S7	1.805
S7-C8	1.802
C8-C9	1.527
C9-C10	1.536
C10-C11	1.551
C11-C12	1.541
C12-C13	1.533
C13-C14	1.528
C14-C1	1.526
C10-C4	1.550
C13-C4	1.542

angle	value (degrees)
C2-C1-C14	111.0
C1-C2-C3	111.1
C2-C3-C4	113.9
C3-C4-C5	110.3
C3-C4-C10	108.0
C3-C4-C13	109.3
C5-C4-C10	115.5
C5-C4-C13	110.4
C10-C4-C13	103.0
C4-C5-C6	115.9
C5-C6-S7	113.9
C6-S7-C8	101.1
S7-C8-C9	117.0
C8-C9-C10	114.5